Reaction enthalpies from bond strengths, computed (gas phase, 298.15 K, bond dissociation enthalpies in kJ/mol, from a machine-learned potential, ±2 kJ/mol)

O=[N+]([O-])c1cc(F)n[nH]1 + Cl -> O=[N+]([O-])c1cc(Cl)n[nH]1 + F; broken C-F in O=[N+]([O-])c1cc(F)n[nH]1 541, Cl-H in Cl 431; formed C-Cl in O=[N+]([O-])c1cc(Cl)n[nH]1 416, F-H in F 570; ΔH 972 - 986 = -14 kJ/mol